Deprotonation enthalpies of CSC1C=C(CC(C)=O)C1 (computed, gas phase, 298.15 K, ±0.02 eV)

{"ion_formed": "CSC1C=C([CH-]C(C)=O)C1", "atom": "C", "deprotonation_enthalpy_ev": 14.986}
{"ion_formed": "[CH2-]C(=O)CC1=CC(SC)C1", "atom": "C", "deprotonation_enthalpy_ev": 15.563}